Conformers (calculated, isolated molecules, atoms numbered as in the SMILES, hydrogens last, ±0.4 kJ/mol)

O=C/C=C/C=N\OC(F)(F)F

| conformer | shape | energy above the lowest (kJ/mol) |
| --- | --- | --- |
| 1 | O1-C2-C3-C4 -180°; C3-C4-C5-N6 -180°; C5-N6-O7-C8 180°; N6-O7-C8-F9 61° | 0.00 |
| 2 | O1-C2-C3-C4 1°; C3-C4-C5-N6 -180°; C5-N6-O7-C8 -180°; N6-O7-C8-F9 180° | 8.00 |
| 3 | O1-C2-C3-C4 0°; C3-C4-C5-N6 2°; C5-N6-O7-C8 179°; N6-O7-C8-F9 -180° | 17.22 |

O=C/C=C\C=N/OC(F)(F)F

| conformer | shape | energy above the lowest (kJ/mol) |
| --- | --- | --- |
| 1 | O1-C2-C3-C4 1°; C3-C4-C5-N6 180°; C5-N6-O7-C8 179°; N6-O7-C8-F9 61° | 0.00 |
| 2 | O1-C2-C3-C4 -177°; C3-C4-C5-N6 58°; C5-N6-O7-C8 179°; N6-O7-C8-F9 62° | 12.24 |